Calculated conformers (gas phase, atoms numbered as in the SMILES, hydrogens last, machine-learned potential, ±0.004 eV)

**CC(=O)CC[C@](O)(C#N)N(C)C**

conformer	shape	ΔE (eV)
1	C1-C2-C4-C5 164°; C2-C4-C5-C6 78°; C4-C5-C6-O7 -79°; C5-C6-O7-H20 28°; C5-C6-N10-C11 -175°; hydrogen bond O7-H···O3 1.77 Å	0.000
2	C1-C2-C4-C5 -179°; C2-C4-C5-C6 -83°; C4-C5-C6-O7 45°; C5-C6-O7-H20 44°; C5-C6-N10-C11 179°; hydrogen bond O7-H···O3 2.03 Å	0.010
3	C1-C2-C4-C5 177°; C2-C4-C5-C6 -64°; C4-C5-C6-O7 87°; C5-C6-O7-H20 -37°; C5-C6-N10-C11 -58°; hydrogen bond O7-H···O3 1.81 Å	0.015
4	C1-C2-C4-C5 -177°; C2-C4-C5-C6 -177°; C4-C5-C6-O7 52°; C5-C6-O7-H20 79°; C5-C6-N10-C11 174°	0.093
5	C1-C2-C4-C5 -137°; C2-C4-C5-C6 78°; C4-C5-C6-O7 176°; C5-C6-O7-H20 -172°; C5-C6-N10-C11 -67°	0.101

**CC(=O)CC[C@](O)(C#N)OC(C)=O**

conformer	shape	ΔE (eV)
1	C1-C2-C4-C5 -175°; C2-C4-C5-C6 -178°; C4-C5-C6-O7 62°; C5-C6-O7-H21 -180°; C5-C6-O10-C11 -176°; hydrogen bond O7-H···O13 2.00 Å	0.000
2	C1-C2-C4-C5 179°; C2-C4-C5-C6 179°; C4-C5-C6-O7 180°; C5-C6-O7-H21 -178°; C5-C6-O10-C11 -175°; hydrogen bond O7-H···O13 2.02 Å	0.025
3	C1-C2-C4-C5 -151°; C2-C4-C5-C6 84°; C4-C5-C6-O7 -175°; C5-C6-O7-H21 -179°; C5-C6-O10-C11 -175°; hydrogen bond O7-H···O13 2.02 Å	0.042
4	C1-C2-C4-C5 -155°; C2-C4-C5-C6 92°; C4-C5-C6-O7 72°; C5-C6-O7-H21 -178°; C5-C6-O10-C11 -176°; hydrogen bond O7-H···O13 2.03 Å	0.043
5	C1-C2-C4-C5 157°; C2-C4-C5-C6 -88°; C4-C5-C6-O7 -63°; C5-C6-O7-H21 -179°; C5-C6-O10-C11 -177°; hydrogen bond O7-H···O13 2.01 Å	0.053